Calculated molecules in contact (isolated molecules, best geometry found, against the relaxed molecules far apart, ±0.004 eV):

pair: binding energy (eV); closest contact
- C=C(C)C#N with chloromethane (CCl): 0.172; N···H 2.45 Å

15
C=C(C)C#N and CCl, binding energy 0.172 eV
C -1.218 -1.938 1.066
C -0.119 -1.318 0.625
C 0.709 -1.771 -0.540
C 0.323 -0.123 1.293
N 0.712 0.836 1.813
H -1.568 -2.835 0.578
H -1.777 -1.560 1.908
H 0.298 -2.687 -0.956
H 1.738 -1.952 -0.232
H 0.722 -1.002 -1.312
C 0.103 2.990 -0.775
Cl -0.668 1.614 -1.606
H 0.983 3.273 -1.340
H -0.611 3.804 -0.745
H 0.372 2.668 0.225